Calculated isomers of C14H14FN3O2 (gas phase, 298.15 K, machine-learned potential, ±0.9 kcal/mol)

isomer: relative enthalpy (kcal/mol)
O=C(O[C@@H]1CNCC[C@H]1F)c1ccc2ncccc2n1: 0.0
O=C(Cn1c(F)cnc1NO)c1ccc2c(c1)CCC2: 46.0